Calculated positions (Å), molecules relaxed and distorted. Atoms in the order of the SMILES, hydrogens last

**N#Cc1ccc([C@H](O)/C=C\C2CC2)cc1**

7.57 eV higher:
{"atoms": ["N", "C", "C", "C", "C", "C", "C", "O", "C", "C", "C", "C", "C", "C", "C", "H", "H", "H", "H", "H", "H", "H", "H", "H", "H", "H", "H", "H"],
 "positions": [[-4.59, -2.96, 3.21], [-3.87, -2.05, 2.51], [-3.09, -1.52, 1.76], [-1.62, -1.47, 1.92], [-0.83, -0.75, 1.1], [-1.43, 0.22, 0.25], [-0.47, 1.05, -0.74], [-1.34, 1.81, -1.45], [0.53, 0.08, -1.54], [1.74, 0.08, -1.48], [2.79, 0.8, -0.6], [3.84, 0.07, 0.03], [3.95, 1.07, -1.12], [-2.8, 0.25, 0.05], [-3.56, -0.68, 0.76], [-1.22, -2.09, 2.65], [0.19, -0.89, 1.28], [0.14, 1.62, 0.01], [-0.75, 2.29, -2.21], [-0.13, -0.43, -2.24], [2.16, -0.64, -2.08], [2.17, 1.59, 0.18], [3.88, -0.92, -0.37], [4.05, 0.41, 1.04], [4.31, 0.97, -2.09], [4.51, 2.23, -0.82], [-3.21, 1.06, -0.72], [-4.7, -0.37, 0.73]]}

Relaxed:
{"atoms": ["N", "C", "C", "C", "C", "C", "C", "O", "C", "C", "C", "C", "C", "C", "C", "H", "H", "H", "H", "H", "H", "H", "H", "H", "H", "H", "H", "H"],
 "positions": [[-4.54, -2.94, 3.29], [-3.87, -2.27, 2.61], [-3.04, -1.45, 1.78], [-1.65, -1.52, 1.9], [-0.86, -0.72, 1.09], [-1.43, 0.14, 0.16], [-0.52, 0.99, -0.7], [-1.34, 1.82, -1.52], [0.37, 0.13, -1.55], [1.7, 0.07, -1.48], [2.59, 0.8, -0.56], [3.82, 0.09, -0.05], [3.97, 1.19, -1.05], [-2.82, 0.21, 0.05], [-3.62, -0.59, 0.85], [-1.2, -2.19, 2.62], [0.22, -0.78, 1.17], [0.08, 1.61, -0.03], [-0.76, 2.25, -2.16], [-0.15, -0.48, -2.28], [2.21, -0.6, -2.17], [2.13, 1.5, 0.13], [3.97, -0.92, -0.38], [4.12, 0.29, 0.97], [4.22, 0.91, -2.07], [4.37, 2.13, -0.73], [-3.26, 0.88, -0.67], [-4.7, -0.55, 0.77]]}

**NC(=O)[C@H]1CC[C@H](c2cccs2)C1**

Relaxed:
{"atoms": ["N", "C", "O", "C", "C", "C", "C", "C", "C", "C", "C", "S", "C", "H", "H", "H", "H", "H", "H", "H", "H", "H", "H", "H", "H", "H"],
 "positions": [[0.25, 0.21, -4.0], [-0.4, -0.18, -2.87], [-0.88, -1.3, -2.75], [-0.44, 0.84, -1.75], [-1.81, 0.84, -1.02], [-1.49, 0.63, 0.46], [-0.24, -0.25, 0.43], [0.46, -0.43, 1.73], [0.81, -1.61, 2.34], [1.5, -1.42, 3.57], [1.67, -0.1, 3.87], [0.99, 0.91, 2.67], [0.59, 0.43, -0.66], [0.65, 1.12, -4.08], [0.36, -0.45, -4.73], [-0.2, 1.83, -2.15], [-2.36, 1.76, -1.21], [-2.4, 0.01, -1.4], [-1.25, 1.58, 0.94], [-2.32, 0.17, 1.01], [-0.53, -1.24, 0.06], [0.57, -2.57, 1.91], [1.85, -2.23, 4.19], [2.16, 0.32, 4.73], [1.06, 1.33, -0.25], [1.38, -0.21, -1.05]]}

6.47 eV higher:
{"atoms": ["N", "C", "O", "C", "C", "C", "C", "C", "C", "C", "C", "S", "C", "H", "H", "H", "H", "H", "H", "H", "H", "H", "H", "H", "H", "H"],
 "positions": [[0.27, 0.23, -4.09], [-0.34, -0.21, -2.84], [-0.93, -1.27, -2.88], [-0.45, 0.82, -1.79], [-1.7, 0.9, -0.99], [-1.41, 0.71, 0.4], [-0.17, -0.11, 0.34], [0.46, -0.3, 1.67], [0.86, -1.65, 2.36], [1.33, -1.39, 3.61], [1.63, 0.08, 3.81], [0.94, 0.93, 2.62], [0.52, 0.33, -0.63], [0.69, 1.08, -4.22], [0.35, -0.46, -4.72], [-0.35, 1.77, -2.17], [-2.31, 1.71, -1.19], [-2.54, -0.01, -1.45], [-1.29, 1.51, 0.93], [-2.31, 0.04, 1.06], [-0.57, -1.26, 0.02], [0.58, -2.57, 1.86], [1.93, -2.33, 4.26], [2.13, 0.43, 4.66], [1.0, 1.41, -0.2], [1.43, -0.17, -1.05]]}

**Nc1ccc(C/C(O)=C/CF)cc1**

2.51 eV higher:
{"atoms": ["N", "C", "C", "C", "C", "C", "C", "O", "C", "C", "F", "C", "C", "H", "H", "H", "H", "H", "H", "H", "H", "H", "H", "H", "H"],
 "positions": [[-2.17, 2.23, -2.92], [-1.59, 1.12, -2.06], [-2.29, 0.65, -0.9], [-1.63, -0.18, -0.14], [-0.43, -0.84, -0.37], [0.2, -1.76, 0.41], [1.14, -1.29, 1.49], [1.71, -2.29, 2.24], [1.37, 0.09, 1.71], [2.31, 0.55, 2.68], [2.23, -0.16, 3.8], [0.25, -0.33, -1.64], [-0.37, 0.65, -2.47], [-3.13, 2.29, -2.8], [-1.85, 2.2, -3.91], [-3.13, 1.15, -0.62], [-2.15, -0.51, 0.7], [-0.56, -2.47, 0.95], [0.86, -2.46, -0.11], [2.09, -1.81, 2.95], [0.78, 0.81, 1.04], [3.36, 0.53, 2.3], [1.98, 1.56, 2.97], [1.12, -0.72, -1.98], [0.12, 0.95, -3.31]]}

Relaxed:
{"atoms": ["N", "C", "C", "C", "C", "C", "C", "O", "C", "C", "F", "C", "C", "H", "H", "H", "H", "H", "H", "H", "H", "H", "H", "H", "H"],
 "positions": [[-2.17, 2.21, -2.88], [-1.61, 1.18, -2.1], [-2.25, 0.74, -0.95], [-1.67, -0.24, -0.15], [-0.44, -0.8, -0.47], [0.21, -1.81, 0.42], [1.12, -1.24, 1.47], [1.71, -2.24, 2.18], [1.33, 0.06, 1.68], [2.28, 0.6, 2.69], [2.29, -0.18, 3.86], [0.2, -0.35, -1.63], [-0.38, 0.62, -2.44], [-3.17, 2.28, -2.81], [-1.87, 2.2, -3.84], [-3.21, 1.16, -0.67], [-2.18, -0.57, 0.75], [-0.55, -2.41, 0.93], [0.81, -2.52, -0.17], [2.13, -1.86, 2.96], [0.8, 0.77, 1.07], [3.32, 0.6, 2.34], [2.01, 1.61, 2.99], [1.16, -0.77, -1.91], [0.13, 0.96, -3.33]]}

**COC(=O)CP(=O)(O)O**

1.96 eV higher:
{"atoms": ["C", "O", "C", "O", "C", "P", "O", "O", "O", "H", "H", "H", "H", "H", "H", "H"],
 "positions": [[-1.06, 1.74, -1.99], [-0.08, 1.5, -0.96], [-0.21, 0.67, -0.09], [-1.45, -0.08, -0.16], [0.63, 0.35, 0.97], [0.89, -1.4, 1.36], [1.85, -1.66, 2.42], [1.32, -1.98, -0.06], [-0.56, -1.94, 1.63], [-0.64, 2.53, -2.6], [-2.0, 2.04, -1.55], [-1.21, 0.83, -2.58], [1.57, 0.8, 0.68], [0.28, 0.82, 1.88], [2.06, -2.58, 0.03], [-1.2, -1.52, 1.03]]}

Relaxed:
{"atoms": ["C", "O", "C", "O", "C", "P", "O", "O", "O", "H", "H", "H", "H", "H", "H", "H"],
 "positions": [[-1.06, 1.74, -1.99], [-0.08, 1.5, -0.96], [-0.41, 0.55, -0.1], [-1.45, -0.08, -0.16], [0.63, 0.35, 0.97], [0.89, -1.4, 1.36], [1.85, -1.66, 2.42], [1.32, -1.98, -0.06], [-0.56, -1.94, 1.63], [-0.64, 2.53, -2.6], [-2.0, 2.04, -1.55], [-1.21, 0.83, -2.58], [1.57, 0.8, 0.68], [0.28, 0.82, 1.88], [2.06, -2.58, 0.03], [-1.2, -1.52, 1.03]]}